**Calculated conformers (isolated molecules, atoms numbered as in the SMILES, hydrogens last, machine-learned potential, ±0.4 kJ/mol)**

C=Cc1cccc(N(C)[C@H]2c3scnc3[C@@H](SC)C[C@@H]2[N+](=O)[O-])c1:

conformer	shape	energy above the lowest (kJ/mol)
1	C1-C2-C3-C4 -4°; C6-C7-N8-C9 7°; C7-N8-C10-C11 92°; C15-C16-S17-C18 -68°; C19-C20-N21-O22 -75°	0.00
2	C1-C2-C3-C4 7°; C6-C7-N8-C9 -169°; C7-N8-C10-C11 91°; C15-C16-S17-C18 -67°; C19-C20-N21-O22 -75°	0.72
3	C1-C2-C3-C4 -11°; C6-C7-N8-C9 -10°; C7-N8-C10-C11 -69°; C15-C16-S17-C18 -69°; C19-C20-N21-O22 -64°	1.44
4	C1-C2-C3-C4 7°; C6-C7-N8-C9 -179°; C7-N8-C10-C11 -42°; C15-C16-S17-C18 -171°; C19-C20-N21-O22 -85°	9.82

CC(=O)c1cncnc1CC(=O)c1ccccc1:

conformer	shape	energy above the lowest (kJ/mol)
1	C1-C2-C4-C5 -40°; N8-C9-C10-C11 118°; C9-C10-C11-O12 6°; C10-C11-C13-C14 177°	0.00
2	C1-C2-C4-C5 -37°; N8-C9-C10-C11 118°; C9-C10-C11-O12 5°; C10-C11-C13-C14 -4°	0.11
3	C1-C2-C4-C5 -47°; N8-C9-C10-C11 100°; C9-C10-C11-O12 61°; C10-C11-C13-C14 25°	7.70

FC(F)/C=C/[C@H]1C[C@H]1c1ccncc1:

conformer	shape	energy above the lowest (kJ/mol)
1	F1-C2-C4-C5 -122°; C4-C5-C6-C7 148°; C7-C8-C9-C10 149°	0.00
2	F1-C2-C4-C5 120°; C4-C5-C6-C7 26°; C7-C8-C9-C10 12°	3.94
3	F1-C2-C4-C5 -125°; C4-C5-C6-C7 147°; C7-C8-C9-C10 -42°	4.26
4	F1-C2-C4-C5 5°; C4-C5-C6-C7 25°; C7-C8-C9-C10 12°	7.90
5	F1-C2-C4-C5 -129°; C4-C5-C6-C7 3°; C7-C8-C9-C10 -21°	8.21

FC(F)/C=C/[C@H]1C[C@@H]1c1ccncc1:

conformer	shape	energy above the lowest (kJ/mol)
1	F1-C2-C4-C5 123°; C4-C5-C6-C7 13°; C7-C8-C9-C10 -30°	0.00
2	F1-C2-C4-C5 -120°; C4-C5-C6-C7 -83°; C7-C8-C9-C10 -145°	3.86
3	F1-C2-C4-C5 -124°; C4-C5-C6-C7 14°; C7-C8-C9-C10 59°	4.26
4	F1-C2-C4-C5 -6°; C4-C5-C6-C7 -29°; C7-C8-C9-C10 50°	8.62
5	F1-C2-C4-C5 123°; C4-C5-C6-C7 -143°; C7-C8-C9-C10 -32°	9.36

FC(F)/C=C\[C@H]1C[C@H]1c1ccncc1:

conformer	shape	energy above the lowest (kJ/mol)
1	F1-C2-C4-C5 -131°; C4-C5-C6-C7 150°; C7-C8-C9-C10 -32°	0.00
2	F1-C2-C4-C5 -125°; C4-C5-C6-C7 153°; C7-C8-C9-C10 -39°	0.10
3	F1-C2-C4-C5 143°; C4-C5-C6-C7 43°; C7-C8-C9-C10 14°	1.71

FC(F)/C=C\[C@H]1C[C@@H]1c1ccncc1:

conformer	shape	energy above the lowest (kJ/mol)
1	F1-C2-C4-C5 126°; C4-C5-C6-C7 152°; C7-C8-C9-C10 -30°	0.00
2	F1-C2-C4-C5 106°; C4-C5-C6-C7 -122°; C7-C8-C9-C10 150°	3.77
3	F1-C2-C4-C5 87°; C4-C5-C6-C7 151°; C7-C8-C9-C10 -123°	5.86
4	F1-C2-C4-C5 137°; C4-C5-C6-C7 45°; C7-C8-C9-C10 49°	12.20